## Reaction energies, computed (isolated molecules, 298.15 K, ±0.7 kcal/mol)

{"reaction": "C1=C(c2ccccc2)C1 + hydrogen bromide (Br) ⇌ BrC1(c2ccccc2)CC1", "reaction_enthalpy_kcal_per_mol": -35.8}
{"reaction": "C1=C(c2ccccc2)C1 + hydrogen bromide (Br) ⇌ BrC1CC1c1ccccc1", "reaction_enthalpy_kcal_per_mol": -34.7}
{"reaction": "C=COC(C=CC(C)=O)c1cccs1 + hydrogen cyanide (C#N) ⇌ C=COC(C=CC(C)(O)C#N)c1cccs1", "reaction_enthalpy_kcal_per_mol": -8.8}
{"reaction": "C=COC(C=CC(C)=O)c1cccs1 + hydrogen ([H][H]) ⇌ CCOC(C=CC(C)=O)c1cccs1", "reaction_enthalpy_kcal_per_mol": -28.7}
{"reaction": "CCCOC(=O)NCCN + chlorine (ClCl) ⇌ NCCNC(=O)OCCCCl + hydrogen chloride (Cl)", "reaction_enthalpy_kcal_per_mol": -28.6}
{"reaction": "CCCOC(=O)NCCN + methane (C) ⇌ propane (CCC) + COC(=O)NCCN", "reaction_enthalpy_kcal_per_mol": 5.5}
{"reaction": "CC=C=COC + hydrogen chloride (Cl) ⇌ COC=CC(C)Cl", "reaction_enthalpy_kcal_per_mol": -29.2}
{"reaction": "CC=C=COC + 1,3-butadiene (C=CC=C) ⇌ CC=C1CC=CCC1OC", "reaction_enthalpy_kcal_per_mol": -52.0}
{"reaction": "COC(CP(C)C)=NCc1ccc(OC)cc1 + chlorine (ClCl) ⇌ COC(CP(C)C)=NCc1ccc(OC)cc1Cl + hydrogen chloride (Cl)", "reaction_enthalpy_kcal_per_mol": -30.3}
{"reaction": "COC(CP(C)C)=NCc1ccc(OC)cc1 + methane (C) ⇌ CN=C(CP(C)C)OC + COc1ccc(C)cc1", "reaction_enthalpy_kcal_per_mol": 4.3}
{"reaction": "CC(C)(C)COC(=O)OCS(C)(=O)=O + methane (C) ⇌ neopentane (CC(C)(C)C) + COC(=O)OCS(C)(=O)=O", "reaction_enthalpy_kcal_per_mol": 5.8}
{"reaction": "CC(C)(C)COC(=O)OCS(C)(=O)=O + water (O) ⇌ CC(C)(C)COC(=O)O + CS(=O)(=O)CO", "reaction_enthalpy_kcal_per_mol": -0.8}